**Calculated conformers (gas phase, atoms numbered as in the SMILES, hydrogens last, ±0.4 kJ/mol)**

CN(C)C(=O)CCO

conformer  shape                                                                                                   ΔE (kJ/mol)
1          C1-N2-C4-O5 177°; N2-C4-C6-C7 178°; C4-C6-C7-O8 62°; C6-C7-O8-H19 -64°; hydrogen bond O8-H···O5 2.05 Å  0.00
2          C1-N2-C4-O5 -6°; N2-C4-C6-C7 180°; C4-C6-C7-O8 180°; C6-C7-O8-H19 -179°                                 14.70
3          C1-N2-C4-O5 5°; N2-C4-C6-C7 -178°; C4-C6-C7-O8 177°; C6-C7-O8-H19 73°                                   17.97
4          C1-N2-C4-O5 -5°; N2-C4-C6-C7 84°; C4-C6-C7-O8 177°; C6-C7-O8-H19 -67°                                   19.87

CN(C)C(=O)COc1ccccc1

conformer  shape                                                                   ΔE (kJ/mol)
1          C1-N2-C4-O5 -173°; N2-C4-C6-O7 44°; C4-C6-O7-C8 64°; C6-O7-C8-C9 -178°  0.00
2          C1-N2-C4-O5 4°; N2-C4-C6-O7 46°; C4-C6-O7-C8 67°; C6-O7-C8-C9 179°      0.13
3          C1-N2-C4-O5 -177°; N2-C4-C6-O7 58°; C4-C6-O7-C8 -176°; C6-O7-C8-C9 -4°  6.51
4          C1-N2-C4-O5 -177°; N2-C4-C6-O7 58°; C4-C6-O7-C8 180°; C6-O7-C8-C9 -1°   6.55
5          C1-N2-C4-O5 169°; N2-C4-C6-O7 -176°; C4-C6-O7-C8 76°; C6-O7-C8-C9 -4°   12.03

CN(C)C(=O)Cc1ccc(C#N)cc1

conformer  shape                                                  ΔE (kJ/mol)
1          C1-N2-C4-O5 -3°; N2-C4-C6-C7 -79°; C4-C6-C7-C8 137°    0.00
2          C1-N2-C4-O5 168°; N2-C4-C6-C7 78°; C4-C6-C7-C8 -134°   0.00
3          C1-N2-C4-O5 -5°; N2-C4-C6-C7 82°; C4-C6-C7-C8 -137°    0.33
4          C1-N2-C4-O5 171°; N2-C4-C6-C7 -180°; C4-C6-C7-C8 -92°  5.80

CN(C)CC(=O)N(C)CC(C)(C)C

conformer  shape                                                                                          ΔE (kJ/mol)
1          C1-N2-C4-C5 174°; N2-C4-C5-O6 114°; C4-C5-N7-C8 -11°; C5-N7-C9-C10 -99°; N7-C9-C10-C11 -58°    0.00
2          C1-N2-C4-C5 -64°; N2-C4-C5-O6 112°; C4-C5-N7-C8 10°; C5-N7-C9-C10 98°; N7-C9-C10-C11 60°       2.80
3          C1-N2-C4-C5 -177°; N2-C4-C5-O6 -112°; C4-C5-N7-C8 -173°; C5-N7-C9-C10 103°; N7-C9-C10-C11 61°  3.05
4          C1-N2-C4-C5 -63°; N2-C4-C5-O6 110°; C4-C5-N7-C8 -171°; C5-N7-C9-C10 117°; N7-C9-C10-C11 -46°   6.28